Enthalpies of homolysis, calculated (gas phase, 298.15 K, machine-learned potential, ±0.5 kcal/mol)

CC(=O)CCCBr:

bond: radicals formed, enthalpy of homolysis (kcal/mol)
C-Br: [CH2]CCC(C)=O + [Br], 72.4
C-C: [CH2]C(C)=O + [CH2]CBr, 83.1
C-C: C[C]=O + [CH2]CCBr, 85.0
C-C: [CH3] + O=[C]CCCBr, 85.4
C-C: [CH2]CC(C)=O + [CH2]Br, 90.9
C-H: CC(=O)[CH]CCBr + [H], 93.1
C-H: [CH2]C(=O)CCCBr + [H], 96.5
C-H: CC(=O)C[CH]CBr + [H], 97.9
C-H: CC(=O)CC[CH]Br + [H], 99.2

CC(=O)CCCC#N:

C-C: [CH2]CC(C)=O + [CH2]C#N, 84.6
C-C: C[C]=O + [CH2]CCC#N, 85.2
C-C: [CH3] + N#CCCC[C]=O, 85.9
C-C: [CH2]C(C)=O + [CH2]CC#N, 86.7
C-H: CC(=O)[CH]CCC#N + [H], 93.4
C-H: CC(=O)CC[CH]C#N + [H], 93.7
C-H: [CH2]C(=O)CCCC#N + [H], 96.4
C-H: CC(=O)C[CH]CC#N + [H], 100.7
C-C: [CH2]CCC(C)=O + [C]#N, 122.5

CC(=O)CCCC(N)=O:

C-C: [CH3] + NC(=O)CCC[C]=O, 85.0
C-C: C[C]=O + [CH2]CCC(N)=O, 85.6
C-C: [CH2]C(C)=O + [CH2]CC(N)=O, 85.9
C-C: [CH2]CC(C)=O + [CH2]C(N)=O, 87.9
C-C: [CH2]CCC(C)=O + N[C]=O, 89.1
C-H: CC(=O)[CH]CCC(N)=O + [H], 91.8
C-H: CC(=O)CC[CH]C(N)=O + [H], 94.7
C-H: [CH2]C(=O)CCCC(N)=O + [H], 95.9
C-H: CC(=O)C[CH]CC(N)=O + [H], 98.4
C-N: CC(=O)CCC[C]=O + [NH2], 99.3
N-H: CC(=O)CCCC([NH])=O + [H], 112.9

CC(=O)CCCC1CC1:

C-C: C[C]=O + [CH2]CCC1CC1, 83.9
C-C: [CH2]C(C)=O + [CH2]CC1CC1, 84.2
C-C: [CH3] + O=[C]CCCC1CC1, 84.5
C-C: [CH2]CC(C)=O + [CH2]C1CC1, 86.6
C-H: CC(=O)[CH]CCC1CC1 + [H], 91.8
C-H: [CH2]C(=O)CCCC1CC1 + [H], 96.5
C-H: CC(=O)CC[CH]C1CC1 + [H], 96.9
C-C: [CH2]CCC(C)=O + [CH]1CC1, 98.6
C-H: CC(=O)C[CH]CC1CC1 + [H], 99.0
C-H: CC(=O)CCC[C]1CC1 + [H], 106.1
C-H: CC(=O)CCCC1[CH]C1 + [H], 108.7

CC(=O)CCCCCl:

C-C: C[C]=O + [CH2]CCCCl, 83.6
C-C: [CH2]C(C)=O + [CH2]CCCl, 84.2
C-C: [CH3] + O=[C]CCCCCl, 84.3
C-Cl: [CH2]CCCC(C)=O + [Cl], 84.9
C-C: [CH2]CCC(C)=O + [CH2]Cl, 88.7
C-C: [CH2]CC(C)=O + [CH2]CCl, 89.1
C-H: CC(=O)[CH]CCCCl + [H], 91.8
C-H: [CH2]C(=O)CCCCCl + [H], 95.9
C-H: CC(=O)CCC[CH]Cl + [H], 96.9
C-H: CC(=O)CC[CH]CCl + [H], 97.0
C-H: CC(=O)C[CH]CCCl + [H], 99.0

CC(=O)CCCCO:

C-C: [CH3] + O=[C]CCCCO, 85.9
C-C: C[C]=O + [CH2]CCCO, 86.2
C-C: [CH2]C(C)=O + [CH2]CCO, 86.3
C-C: [CH2]CCC(C)=O + [CH2]O, 88.6
C-H: CC(=O)[CH]CCCO + [H], 90.5
C-C: [CH2]CC(C)=O + [CH2]CO, 91.6
C-H: CC(=O)CCC[CH]O + [H], 94.2
C-O: [CH2]CCCC(C)=O + [OH], 96.2
C-H: [CH2]C(=O)CCCCO + [H], 96.4
C-H: CC(=O)C[CH]CCO + [H], 98.4
C-H: CC(=O)CC[CH]CO + [H], 98.8
O-H: CC(=O)CCCC[O] + [H], 106.4

CC(=O)CCCCl:

C-C: [CH2]C(C)=O + [CH2]CCl, 84.9
C-C: C[C]=O + [CH2]CCCl, 85.0
C-C: [CH3] + O=[C]CCCCl, 85.3
C-Cl: [CH2]CCC(C)=O + [Cl], 86.1
C-C: [CH2]CC(C)=O + [CH2]Cl, 89.7
C-H: CC(=O)[CH]CCCl + [H], 93.1
C-H: [CH2]C(=O)CCCCl + [H], 96.4
C-H: CC(=O)CC[CH]Cl + [H], 98.0
C-H: CC(=O)C[CH]CCl + [H], 99.3

CC(=O)CCCN:

C-C: [CH2]CC(C)=O + [CH2]N, 83.5
C-C: C[C]=O + [CH2]CCN, 85.1
C-C: [CH3] + NCCC[C]=O, 85.2
C-C: [CH2]C(C)=O + [CH2]CN, 85.6
C-N: [CH2]CCC(C)=O + [NH2], 87.0
C-H: CC(=O)CC[CH]N + [H], 91.9
C-H: CC(=O)[CH]CCN + [H], 92.8
C-H: [CH2]C(=O)CCCN + [H], 97.4
N-H: CC(=O)CCC[NH] + [H], 99.7
C-H: CC(=O)C[CH]CN + [H], 100.5